Distorted molecules: computed positions (Å) and forces (eV/Å, ±0.009); atoms in the order of the SMILES, hydrogens last

O=C1N[C@H](F)[C@H]1c1cccs1:

Energy above the relaxed shape: 0.472 eV

{"atoms": ["O", "C", "N", "C", "F", "C", "C", "C", "C", "C", "S", "H", "H", "H", "H", "H", "H"],
 "positions": [[2.398, -1.273, 1.235], [1.818, -0.198, 1.161], [2.285, 1.051, 0.984], [0.934, 1.651, 0.804], [0.625, 2.563, 1.737], [0.363, 0.285, 1.03], [-0.452, -0.367, -0.112], [-1.76, -0.741, -0.063], [-2.2, -1.206, -1.321], [-1.281, -1.204, -2.279], [0.226, -0.602, -1.661], [3.213, 1.434, 0.895], [0.806, 2.131, -0.214], [-0.162, 0.215, 1.908], [-2.33, -0.655, 0.793], [-3.263, -1.599, -1.472], [-1.31, -1.56, -3.284]],
 "forces": [[-1.037, 1.446, 0.132], [1.057, -2.419, -0.274], [-0.745, 1.71, -0.052], [1.793, 0.671, -1.862], [-0.195, 0.511, 0.614], [-0.209, -1.794, -2.908], [0.973, 0.928, 1.345], [1.317, 0.137, -1.306], [-3.699, -1.157, 0.664], [1.889, 0.309, -0.606], [-0.131, -0.156, -0.363], [-0.028, -0.113, 0.005], [0.0, -0.633, 1.162], [-1.338, -0.101, 2.145], [-1.153, 0.08, 1.492], [1.697, 0.643, 0.128], [-0.191, -0.064, -0.317]]}

Bond to hydrogen, length, relaxed length, force on H away from its neighbour:
N3–H12 1.008 1.006 -0.069
C4–H13 1.133 1.087 -1.313
C6–H14 1.025 1.088 2.529
C8–H15 1.032 1.079 1.881
C9–H16 1.143 1.078 -1.816
C10–H17 1.067 1.077 0.325

NC[C@@H]1C=C[C@@H](C(N)=O)C=C1:

Energy above the relaxed shape: 5.543 eV

{"atoms": ["N", "C", "C", "C", "C", "C", "C", "N", "O", "C", "C", "H", "H", "H", "H", "H", "H", "H", "H", "H", "H", "H", "H"],
 "positions": [[-1.45, -0.908, -2.495], [-2.194, -0.813, -1.264], [-1.54, -0.209, -0.075], [-0.668, 1.15, -0.338], [0.582, 1.175, -0.285], [1.54, 0.355, 0.149], [2.338, 0.575, 1.347], [1.681, 1.509, 2.24], [3.543, 0.221, 1.444], [0.807, -1.132, 0.58], [-0.489, -1.337, 0.357], [-0.77, -1.789, -2.285], [-0.832, -0.226, -2.727], [-2.764, -1.64, -0.984], [-2.98, 0.063, -1.562], [-2.263, -0.118, 0.635], [-1.36, 1.738, -0.605], [1.116, 2.147, -0.513], [2.299, 0.035, -0.539], [2.353, 1.736, 3.14], [0.879, 1.791, 2.154], [1.338, -1.855, 0.995], [-1.038, -2.155, 0.638]],
 "forces": [[0.409, -7.402, 1.402], [-2.003, 6.551, -2.452], [6.739, -1.225, -1.177], [-3.576, -8.037, 1.895], [2.645, 7.235, -1.696], [1.867, -9.763, 2.336], [1.868, 3.566, 2.06], [15.746, -5.288, 3.355], [-3.51, 0.587, 0.393], [-1.935, 4.351, -2.615], [-0.668, 4.11, 0.138], [-1.733, 2.503, -1.143], [1.777, 2.924, -0.155], [-0.598, -1.629, -0.056], [0.877, -2.031, 0.691], [-1.747, 0.6, 2.366], [-3.915, 5.69, -2.257], [-1.085, -0.372, -0.178], [0.13, 0.091, -0.958], [-2.9, -0.626, -3.177], [-10.697, 3.617, -1.075], [2.839, -2.923, 1.577], [-0.53, -2.529, 0.728]]}

Bond to hydrogen, length, relaxed length, force on H away from its neighbour:
N1–H12 1.133 1.012 -3.200
N1–H13 0.949 1.013 3.296
C2–H14 1.043 1.091 1.604
C2–H15 1.214 1.092 -2.203
C3–H16 1.017 1.096 2.946
C4–H17 0.947 1.086 7.034
C5–H18 1.132 1.083 -0.795
C6–H19 1.073 1.093 0.679
N8–H20 1.146 1.003 -4.320
N8–H21 0.854 1.003 11.342
C10–H22 0.988 1.082 4.326
C11–H23 1.024 1.084 2.503

CS[C@H](CO)CCl:

Energy above the relaxed shape: 0.432 eV

{"atoms": ["C", "S", "C", "C", "O", "C", "Cl", "H", "H", "H", "H", "H", "H", "H", "H", "H"],
 "positions": [[0.704, -2.235, -0.377], [-0.425, -1.279, 0.7], [-0.41, 0.288, -0.239], [0.85, 0.998, -0.072], [1.065, 1.343, 1.342], [-1.671, 1.055, 0.246], [-1.933, 2.476, -0.861], [0.759, -3.204, 0.095], [1.683, -1.862, -0.342], [0.349, -2.346, -1.37], [-0.475, -0.015, -1.358], [0.854, 1.978, -0.608], [1.737, 0.45, -0.497], [1.072, 0.515, 1.766], [-1.53, 1.467, 1.264], [-2.592, 0.408, 0.149]],
 "forces": [[-1.015, -0.427, 1.451], [0.418, -0.282, -0.585], [-1.881, -1.33, -1.575], [2.366, 2.129, 0.9], [-0.003, 1.101, -2.323], [-0.137, -0.234, -0.763], [0.006, -0.364, 0.419], [-0.136, -0.408, 0.031], [1.287, 0.815, -0.119], [-0.43, 0.085, -0.801], [-0.365, 0.591, 1.71], [-0.245, -0.716, 0.427], [-0.882, 0.2, 0.555], [0.029, -1.561, 1.059], [-0.135, -0.386, -0.65], [1.124, 0.785, 0.265]]}

Bond to hydrogen, length, relaxed length, force on H away from its neighbour:
C1–H8 1.079 1.087 0.373
C1–H9 1.048 1.087 1.488
C1–H10 1.060 1.087 0.885
C3–H11 1.161 1.092 -1.782
C4–H12 1.117 1.088 -0.834
C4–H13 1.126 1.094 -1.002
O5–H14 0.930 0.964 1.872
C6–H15 1.107 1.087 -0.758
C6–H16 1.130 1.085 -1.389